A distorted molecule, calculated forces (kcal/mol/Å, ±0.2) and positions (Å). Atoms in the order of the SMILES, hydrogens last

**CC(=O)OCC(=O)c1ccc(C)cc1**

Energy above the relaxed shape: 25.2 kcal/mol

atom Fx Fy Fz x y z
C1 7.0 -7.5 4.0 -4.940 -0.856 -1.279
C2 19.2 -18.1 11.5 -3.484 -0.563 -1.457
O3 -1.0 -44.2 21.5 -3.015 0.413 -1.978
O4 -132.4 77.2 -53.1 -2.576 -1.762 -0.839
C5 72.5 -17.8 20.5 -1.344 -1.278 -0.896
C6 3.6 0.2 -2.9 -1.032 -0.297 0.228
O7 -2.1 0.3 0.9 -1.923 0.139 0.923
C8 0.2 1.8 0.8 0.390 0.080 0.436
C9 0.4 -0.3 -0.4 1.420 -0.420 -0.360
C10 -0.7 0.3 0.3 2.736 -0.039 -0.124
C11 -0.6 0.7 0.3 3.051 0.845 0.905
C12 0.1 -0.7 0.1 4.474 1.238 1.177
C13 0.4 -0.1 0.4 2.012 1.346 1.694
C14 1.2 -0.3 -0.8 0.699 0.970 1.467
H15 0.9 0.2 0.4 -5.155 -1.889 -1.543
H16 1.1 -0.4 0.2 -5.187 -0.720 -0.227
H17 1.5 0.6 -0.8 -5.525 -0.172 -1.882
H18 32.9 6.5 0.5 -0.846 -2.228 -0.706
H19 -4.5 0.6 -4.2 -0.999 -0.870 -1.845
H20 -0.3 0.2 0.8 1.210 -1.103 -1.171
H21 0.3 -0.1 -0.3 3.526 -0.431 -0.750
H22 0.1 0.2 0.0 4.887 0.639 1.989
H23 0.0 0.3 0.1 4.542 2.284 1.471
H24 0.2 0.0 -0.2 5.098 1.085 0.300
H25 0.2 0.0 -0.2 2.240 2.040 2.494
H26 -0.5 0.3 0.3 -0.107 1.354 2.075